**Computed conformers (gas phase, atoms numbered as in the SMILES, hydrogens last, ±0.1 kcal/mol)**

**CNc1occ(CC(=O)n2cncn2)c1N(C)C**

| conformer | shape | ΔE (kcal/mol) |
| --- | --- | --- |
| 1 | C1-N2-C3-O4 -84°; C5-C6-C7-C8 -125°; C6-C7-C8-O9 55°; C7-C8-N10-C11 176°; C6-C15-N16-C17 -147° | 0.00 |
| 2 | C1-N2-C3-O4 -83°; C5-C6-C7-C8 -144°; C6-C7-C8-O9 -121°; C7-C8-N10-C11 -168°; C6-C15-N16-C17 -150° | 0.08 |
| 3 | C1-N2-C3-O4 42°; C5-C6-C7-C8 121°; C6-C7-C8-O9 -20°; C7-C8-N10-C11 180°; C6-C15-N16-C17 115° | 0.40 |
| 4 | C1-N2-C3-O4 26°; C5-C6-C7-C8 -83°; C6-C7-C8-O9 -93°; C7-C8-N10-C11 -175°; C6-C15-N16-C17 -99° | 0.80 |

**CNc1occ2c(C#C[C@H]3CCCN3)c(CN/C=N/O)ccc12**

| conformer | shape | ΔE (kcal/mol) |
| --- | --- | --- |
| 1 | C1-N2-C3-O4 -167°; C7-C15-C16-N17 -70°; C15-C16-N17-C18 142°; C16-N17-C18-N19 16°; C18-N19-O20-H41 -170° | 0.00 |
| 2 | C1-N2-C3-O4 -33°; C7-C15-C16-N17 -66°; C15-C16-N17-C18 -67°; C16-N17-C18-N19 -10°; C18-N19-O20-H41 -175° | 0.12 |
| 3 | C1-N2-C3-O4 -166°; C7-C15-C16-N17 -78°; C15-C16-N17-C18 167°; C16-N17-C18-N19 12°; C18-N19-O20-H41 -179° | 0.38 |
| 4 | C1-N2-C3-O4 -38°; C7-C15-C16-N17 69°; C15-C16-N17-C18 71°; C16-N17-C18-N19 13°; C18-N19-O20-H41 176° | 0.53 |
| 5 | C1-N2-C3-O4 166°; C7-C15-C16-N17 -90°; C15-C16-N17-C18 179°; C16-N17-C18-N19 12°; C18-N19-O20-H41 178° | 0.90 |

**CNc1occ2c(C#C[C@H]3CCCN3)c(CN/C=N\O)ccc12**

| conformer | shape | ΔE (kcal/mol) |
| --- | --- | --- |
| 1 | C1-N2-C3-O4 164°; C7-C15-C16-N17 -70°; C15-C16-N17-C18 -77°; C16-N17-C18-N19 158°; C18-N19-O20-H41 -178° | 0.00 |
| 2 | C1-N2-C3-O4 -37°; C7-C15-C16-N17 118°; C15-C16-N17-C18 94°; C16-N17-C18-N19 -161°; C18-N19-O20-H41 178° | 1.43 |
| 3 | C1-N2-C3-O4 -34°; C7-C15-C16-N17 -117°; C15-C16-N17-C18 61°; C16-N17-C18-N19 159°; C18-N19-O20-H41 -179° | 1.46 |
| 4 | C1-N2-C3-O4 166°; C7-C15-C16-N17 -120°; C15-C16-N17-C18 61°; C16-N17-C18-N19 160°; C18-N19-O20-H41 -179° | 1.65 |
| 5 | C1-N2-C3-O4 -34°; C7-C15-C16-N17 160°; C15-C16-N17-C18 -68°; C16-N17-C18-N19 159°; C18-N19-O20-H41 -179° | 1.77 |

**CNc1occc1CCC[C@H]1C[C@H](Br)c2c(n[nH]c2C(F)(F)F)N1**

| conformer | shape | ΔE (kcal/mol) |
| --- | --- | --- |
| 1 | C1-N2-C3-O4 -39°; C6-C7-C8-C9 -82°; C7-C8-C9-C10 -63°; C8-C9-C10-C11 -70°; C9-C10-C11-C12 166° | 0.00 |
| 2 | C1-N2-C3-O4 -46°; C6-C7-C8-C9 -101°; C7-C8-C9-C10 54°; C8-C9-C10-C11 57°; C9-C10-C11-C12 65° | 2.12 |
| 3 | C1-N2-C3-O4 -115°; C6-C7-C8-C9 -45°; C7-C8-C9-C10 -63°; C8-C9-C10-C11 -63°; C9-C10-C11-C12 97° | 2.24 |
| 4 | C1-N2-C3-O4 -37°; C6-C7-C8-C9 -150°; C7-C8-C9-C10 56°; C8-C9-C10-C11 -163°; C9-C10-C11-C12 -57° | 2.51 |
| 5 | C1-N2-C3-O4 -125°; C6-C7-C8-C9 -119°; C7-C8-C9-C10 63°; C8-C9-C10-C11 -172°; C9-C10-C11-C12 179° | 2.63 |